Enthalpies of isomers of C12H17N3O3, calculated (gas phase, 298.15 K, from a machine-learned potential, ±1.2 kJ/mol)

isomer	relative enthalpy (kJ/mol)
O/N=C/[C@H]1C[C@@H](Cc2ccccn2)C[C@H](O)NO1	16
O/N=C/[C@H]1C[C@H](Cc2ccccn2)C[C@H](O)NO1	11
O/N=C/[C@H]1C[C@@H](Cc2ccccn2)C[C@@H](O)NO1	8
O/N=C/[C@H]1C[C@H](Cc2ccccn2)C[C@@H](O)NO1	0